Tautomeric equilibria, calculated (isolated molecules, 298.15 K, machine-learned potential, ±0.03 eV)

tautomer A	tautomer B	ΔH (A to B) (eV)	ΔG (A to B) (eV)	B at equilibrium (%)
CN(C)c1[nH]cnc1N=C(O)C1(OC(F)(F)F)OCCCO1	CN(C)c1nc[nH]c1NC(=O)C1(OC(F)(F)F)OCCCO1	-0.339	-0.359	>99
CN(C)c1[nH]cnc1NC(=O)C1(OC(F)(F)F)OCCCO1	CN(C)c1nc[nH]c1NC(=O)C1(OC(F)(F)F)OCCCO1	-0.128	-0.133	>99
CN(C)c1nc[nH]c1N=C(O)C1(OC(F)(F)F)OCCCO1	CN(C)c1nc[nH]c1NC(=O)C1(OC(F)(F)F)OCCCO1	-0.314	-0.345	>99
C=C(O)C=C1C=CC(C(=O)OC)C=C1	COC(=O)c1ccc(CC(C)=O)cc1	-1.729	-1.762	>99
COC(=O)c1ccc(C=C(C)O)cc1	COC(=O)c1ccc(CC(C)=O)cc1	-0.298	-0.329	>99
C=C(O)Cc1ccc(C(=O)OC)cc1	COC(=O)c1ccc(CC(C)=O)cc1	-0.482	-0.510	>99
COC(=O)C1C=CC(=CC(C)=O)C=C1	COC(=O)c1ccc(CC(C)=O)cc1	-1.236	-1.242	>99
N=C(O)c1ncc(C=O)cn1	NC(=O)c1ncc(C=O)cn1	-0.480	-0.509	>99
COP(=O)(C=C(O)NC[N+](=O)[O-])OC	COP(=O)(CC(=O)NC[N+](=O)[O-])OC	-0.581	-0.600	>99
COP(=O)(CC(=O)NC=[N+]([O-])O)OC	COP(=O)(CC(=O)NC[N+](=O)[O-])OC	-0.566	-0.543	>99
COP(=O)(C=C(O)NC=[N+]([O-])O)OC	COP(=O)(CC(=O)NC[N+](=O)[O-])OC	-1.132	-1.136	>99
COP(=O)(CC(O)=NC[N+](=O)[O-])OC	COP(=O)(CC(=O)NC[N+](=O)[O-])OC	-0.591	-0.606	>99